Conformers, calculated (gas phase, atoms numbered as in the SMILES, hydrogens last, ±0.4 kJ/mol)

**COC(=O)[C@@H]1C(=O)N[C@@H]1C(F)F**

| conformer | shape | energy above the lowest (kJ/mol) |
| --- | --- | --- |
| 1 | C1-O2-C3-O4 -1°; O2-C3-C5-C6 -114°; N8-C9-C10-F11 -175° | 0.00 |
| 2 | C1-O2-C3-O4 0°; O2-C3-C5-C6 48°; N8-C9-C10-F11 73° | 5.49 |
| 3 | C1-O2-C3-O4 -1°; O2-C3-C5-C6 -46°; N8-C9-C10-F11 66° | 5.66 |
| 4 | C1-O2-C3-O4 -1°; O2-C3-C5-C6 -51°; N8-C9-C10-F11 -49° | 5.74 |
| 5 | C1-O2-C3-O4 2°; O2-C3-C5-C6 153°; N8-C9-C10-F11 -54° | 13.13 |

**COC(=O)[C@@H]1C(=O)N[C@H]1C(F)F**

| conformer | shape | energy above the lowest (kJ/mol) |
| --- | --- | --- |
| 1 | C1-O2-C3-O4 -2°; O2-C3-C5-C6 -100°; N8-C9-C10-F11 173° | 0.00 |
| 2 | C1-O2-C3-O4 -3°; O2-C3-C5-C6 -95°; N8-C9-C10-F11 53° | 1.45 |
| 3 | C1-O2-C3-O4 2°; O2-C3-C5-C6 60°; N8-C9-C10-F11 -69° | 4.64 |

**O=S(=O)(Nc1cnsc1)/C(=N/c1cnc[nH]1)c1ccccc1**

| conformer | shape | energy above the lowest (kJ/mol) |
| --- | --- | --- |
| 1 | O1-S2-N4-C5 -175°; S2-N4-C5-C6 127°; O1-S2-C10-N11 112°; C10-N11-C12-C13 20°; S2-C10-C17-C18 67° | 0.00 |
| 2 | O1-S2-N4-C5 167°; S2-N4-C5-C6 -146°; O1-S2-C10-N11 122°; C10-N11-C12-C13 6°; S2-C10-C17-C18 70° | 1.38 |
| 3 | O1-S2-N4-C5 50°; S2-N4-C5-C6 -46°; O1-S2-C10-N11 -122°; C10-N11-C12-C13 17°; S2-C10-C17-C18 70° | 7.66 |
| 4 | O1-S2-N4-C5 50°; S2-N4-C5-C6 -41°; O1-S2-C10-N11 136°; C10-N11-C12-C13 3°; S2-C10-C17-C18 71° | 7.95 |

**COC(=O)c1c(C(F)F)ccc(Oc2ccc(F)cc2)c1C**

| conformer | shape | energy above the lowest (kJ/mol) |
| --- | --- | --- |
| 1 | C1-O2-C3-O4 -5°; O2-C3-C5-C6 -51°; C5-C6-C7-F8 -52°; C11-C12-O13-C14 -109°; C12-O13-C14-C15 14° | 0.00 |
| 2 | C1-O2-C3-O4 1°; O2-C3-C5-C6 124°; C5-C6-C7-F8 -59°; C11-C12-O13-C14 14°; C12-O13-C14-C15 -108° | 0.16 |
| 3 | C1-O2-C3-O4 0°; O2-C3-C5-C6 124°; C5-C6-C7-F8 -177°; C11-C12-O13-C14 -56°; C12-O13-C14-C15 153° | 2.17 |

**NCc1cccc(C#Cn2cnc3c2CCC3)c1C(N)=O**

| conformer | shape | energy above the lowest (kJ/mol) |
| --- | --- | --- |
| 1 | H22-N1-C2-C3 57°; N1-C2-C3-C4 -96°; C7-C18-C19-N20 128°; C18-C19-N20-H36 15°; hydrogen bond N20-H···N1 2.02 Å | 0.00 |
| 2 | H22-N1-C2-C3 175°; N1-C2-C3-C4 -96°; C7-C18-C19-N20 127°; C18-C19-N20-H36 15°; hydrogen bond N20-H···N1 2.03 Å | 0.15 |
| 3 | H22-N1-C2-C3 -57°; N1-C2-C3-C4 97°; C7-C18-C19-N20 -127°; C18-C19-N20-H36 -16°; hydrogen bond N20-H···N1 2.03 Å | 0.16 |
| 4 | H22-N1-C2-C3 -55°; N1-C2-C3-C4 95°; C7-C18-C19-N20 63°; C18-C19-N20-H36 -172°; hydrogen bond N1-H···O21 2.22 Å | 5.59 |
| 5 | H22-N1-C2-C3 55°; N1-C2-C3-C4 -94°; C7-C18-C19-N20 -60°; C18-C19-N20-H36 16°; hydrogen bond N1-H···O21 2.22 Å | 6.86 |

**c1cc2c(cn1)S[C@@H]1NCNC[C@@H]21**

| conformer | shape | energy above the lowest (kJ/mol) |
| --- | --- | --- |
| 1 | S7 on C8 equatorial; C3 on C13 equatorial | 0.00 |
| 2 | differs in other angles | 19.26 |
| 3 | differs in other angles | 23.39 |
| 4 | differs in other angles | 27.32 |